# Computed reaction thermochemistry (gas phase, 298.15 K, machine-learned potential, ±0.03 eV)

reaction	heat of reaction (eV)
CN=C(CCC(C)=O)C(=O)O + methanol, CO -> CN=C(CCC(C)=O)C(=O)OC + water, O	-0.014
CN=C(CCC(C)=O)C(=O)O + methylamine, CN -> CN=C(CCC(C)=O)C(=O)NC + water, O	-0.360
CN=C(CCC(C)=O)C(=O)O + methane, C -> ethane, CC + CN=C(CCC=O)C(=O)O	0.453
CN=C(CCC(C)=O)C(=O)O + methylamine, CN -> CN=C(C)CCC(=NC)C(=O)O + water, O	-0.017
CN=C(CCC(C)=O)C(=O)O + methane, C -> acetic acid, CC(=O)O + CN=CCCC(C)=O	0.153
CN=C(CCC(C)=O)C(=O)O + hydrogen, [H][H] -> CNC(CCC(C)=O)C(=O)O	-0.846
CN=C(CCC(C)=O)C(=O)O + water, O -> CN=C(CCC(C)(O)O)C(=O)O	-0.127
CN=C(CCC(C)=O)C(=O)O + hydroxylamine, NO -> CN=C(CCC(C)=NO)C(=O)O + water, O	-0.426
C[Si](C)(C)c1nn[nH]n1 + chlorine, ClCl -> C[Si](C)(CCl)c1nn[nH]n1 + hydrogen chloride, Cl	-1.093
CCCC(=N)OCCCl + chlorine, ClCl -> CCCC(=N)OCC(Cl)Cl + hydrogen chloride, Cl	-0.987
CCCC(=N)OCCCl + water, O -> CCCC(=N)OCCO + hydrogen chloride, Cl	0.173
CCCC(=N)OCCCl + hydrogen, [H][H] -> CCCC(N)OCCCl	-0.557
CCCC(=N)OCCCl -> C=COC(=N)CCC + hydrogen chloride, Cl	0.606
CCCC(=N)OCCCl + chlorine, ClCl -> CCC(Cl)C(=N)OCCCl + hydrogen chloride, Cl	-1.231
CCCC(=N)OCCCl + methane, C -> butane, CCCC + N=COCCCl	0.386
CCCC(=N)OCCCl + methane, C -> CCCC(=N)OCC + chloromethane, CCl	0.146
Cc1ncnn1C(=O)O + nitric acid, O[N+](=O)[O-] -> Cc1nc([N+](=O)[O-])nn1C(=O)O + water, O	-0.861
Cc1ncnn1C(=O)O + chlorine, ClCl -> Cc1nc(Cl)nn1C(=O)O + hydrogen chloride, Cl	-1.141
Cc1ncnn1C(=O)O + chlorine, ClCl -> O=C(O)n1ncnc1CCl + hydrogen chloride, Cl	-0.984
Cc1ncnn1C(=O)O + methanol, CO -> COC(=O)n1ncnc1C + water, O	-0.083
Cc1ncnn1C(=O)O + methylamine, CN -> CNC(=O)n1ncnc1C + water, O	-0.472
ON=Cc1nccc2ccccc12 + methane, C -> C=NO + Cc1nccc2ccccc12	0.241
ON=Cc1nccc2ccccc12 + chlorine, ClCl -> ON=Cc1nccc2cccc(Cl)c12 + hydrogen chloride, Cl	-0.905
ON=Cc1nccc2ccccc12 + nitric acid, O[N+](=O)[O-] -> O=[N+]([O-])c1cc2ccccc2c(C=NO)n1 + water, O	-1.256
ON=Cc1nccc2ccccc12 + nitric acid, O[N+](=O)[O-] -> O=[N+]([O-])c1ccc2ccnc(C=NO)c2c1 + water, O	-1.299
ON=Cc1nccc2ccccc12 + hydrogen, [H][H] -> ONCc1nccc2ccccc12	-0.593
ON=Cc1nccc2ccccc12 + chlorine, ClCl -> ON=Cc1nccc2c(Cl)cccc12 + hydrogen chloride, Cl	-1.246